**Geometry, computed (gas phase, Å, at the energy minimum)**

**CC[C@H]1Nc2onnc2[C@H]([C@H](C)c2ccnnn2)C[C@H]1OC, C14H20N6O2**

42
CC[C@H]1Nc2onnc2[C@H]([C@H](C)c2ccnnn2)C[C@H]1OC C14H20N6O2
H -3.754 0.200 0.047
H 0.322 -2.848 -4.348
C 1.018 1.867 4.031
H -2.163 -1.529 -3.111
H 3.050 0.388 0.818
C 1.017 1.280 -0.878
C 0.816 0.898 -2.180
N 0.026 -0.033 -2.773
C -2.885 -0.411 0.273
H 3.153 0.842 2.515
H -2.417 -0.051 1.191
C 0.236 1.855 5.160
H -0.598 1.311 0.481
C -0.662 -2.381 -4.416
H 2.005 2.307 4.023
H -3.203 -1.449 0.417
N -0.993 1.319 5.174
H -1.316 -3.061 -4.958
H -1.452 -3.027 -2.530
C 0.462 1.292 2.893
C 1.225 1.247 1.594
C -0.886 -1.142 -0.733
H -1.210 -2.155 -0.454
H 2.268 -0.610 2.055
C 0.099 -0.691 0.354
O -2.015 -0.309 -0.842
C -1.229 -2.084 -3.033
H 1.031 -1.241 0.208
N -1.474 0.797 4.069
C 2.499 0.412 1.757
C -0.281 -1.304 -2.130
C 0.371 0.813 0.389
N -0.771 0.780 2.941
H 0.564 2.278 6.099
H -0.303 -0.985 1.323
H 1.540 2.275 1.399
N 1.889 2.336 -0.938
H 0.190 -0.103 -3.764
O 1.536 1.677 -2.981
N 2.225 2.617 -2.112
H 0.639 -1.892 -2.000
H -0.570 -1.485 -5.030

Rotational constants (GHz): 0.481, 0.187, 0.148

**CC[C@H]1Nc2onnc2[C@H]([C@@H](C)c2ccnnn2)C[C@H]1OC, C14H20N6O2**

42
CC[C@H]1Nc2onnc2[C@H]([C@@H](C)c2ccnnn2)C[C@H]1OC C14H20N6O2
C -1.865 0.831 0.509
C -0.163 2.923 1.847
N 2.703 1.111 0.737
H -2.226 -1.933 -0.678
H -0.834 0.347 2.262
N 3.916 0.728 1.102
C 0.392 1.700 1.122
N -3.868 1.666 0.314
C -0.590 0.497 1.206
H -3.220 -1.522 -2.943
C 2.341 -1.683 -1.864
C -1.629 -2.099 -1.577
H -0.998 -2.969 -1.389
H 0.537 1.949 0.070
O -3.390 1.277 -1.013
H -0.229 -1.018 -2.778
H -1.104 3.237 1.400
C 0.018 -0.809 0.683
C 1.743 1.314 1.652
O 1.276 -1.931 -0.965
H -1.972 -2.539 -3.671
C -0.712 -0.900 -1.806
C -2.548 -2.362 -2.762
H -3.170 -3.238 -2.586
H 0.538 3.754 1.792
N -1.451 0.370 -1.908
H -0.676 -1.629 0.868
H 3.621 0.556 4.322
H 1.977 -1.424 -2.863
H -1.983 0.450 -2.761
C 3.296 0.732 3.307
C 2.014 1.132 3.000
H 2.978 -0.876 -1.496
H 2.918 -2.601 -1.930
H -0.359 2.707 2.898
H 1.001 0.107 -0.998
C -2.171 0.786 -0.824
C 0.432 -0.803 -0.785
H 1.268 1.290 3.765
H 0.922 -1.038 1.248
N -2.960 1.379 1.126
N 4.228 0.532 2.367

Rotational constants (GHz): 0.432, 0.229, 0.165

**CC[C@H]1O[C@H](B(O)O)C[C@H](C)[C@H]1/C=N\c1nc([N+](=O)[O-])cnc1N, C13H20BN5O5**

44
CC[C@H]1O[C@H](B(O)O)C[C@H](C)[C@H]1/C=N\c1nc([N+](=O)[O-])cnc1N C13H20BN5O5
H 1.103 5.170 2.527
B -2.242 -3.326 -0.878
H -1.571 -2.827 1.849
N -0.054 4.882 0.353
C -0.523 4.572 -0.863
H 0.696 -1.894 1.881
N 1.765 1.812 1.070
H 1.854 3.613 2.571
H -2.172 -2.185 -2.400
H -0.177 -3.320 -0.104
H 2.912 -2.862 -2.230
C 0.286 -0.177 0.652
H 0.340 0.005 3.449
H -0.536 0.530 0.510
H -2.189 -1.365 1.086
O -1.430 3.865 -3.319
H -1.102 5.314 -1.389
C 1.496 0.563 1.137
O -0.619 -1.560 -1.116
C -0.505 -0.535 3.021
C -0.254 3.342 -1.421
H 1.937 -1.585 -2.963
H 2.243 -0.040 1.651
H -0.838 -1.272 3.753
H -3.584 -4.706 -0.701
C -0.142 -1.210 1.705
C 1.809 -1.659 -0.807
H -1.317 0.178 2.870
N 0.465 2.401 -0.818
C -1.002 -2.601 -0.210
N -0.760 3.007 -2.757
O -0.491 1.911 -3.214
H 1.160 -3.036 -2.346
C -1.314 -2.019 1.162
C 1.965 -2.327 -2.165
N 1.124 4.212 2.226
H 0.601 -0.021 -1.461
C 0.922 2.686 0.379
H 1.842 -2.408 -0.014
O -2.704 -2.924 -2.086
C 0.534 -0.825 -0.728
C 0.663 3.957 0.979
O -2.842 -4.348 -0.210
H 2.653 -0.986 -0.631

Rotational constants (GHz): 0.331, 0.155, 0.130